Proton affinities of C=CC(C)CC(=O)O (calculated, gas phase, 298.15 K, from a machine-learned potential, ±1.9 kJ/mol):

ion formed	atom	proton affinity (kJ/mol)
C=CC(C)CC(O)=[OH+]	O	840